Calculated heats of reaction (gas phase, 298.15 K, ±2 to 4 kJ/mol)

reaction: type | reaction enthalpy (kJ/mol)
CC(Cl)C1CCC(C2CC2)C1 -> C=CC1CCC(C2CC2)C1 + hydrogen chloride, Cl: reverse of the addition of hydrogen chloride to the C=C bond | 77
CC(O)C1CCC(C2CC2)C1 -> C=CC1CCC(C2CC2)C1 + water, O: reverse of the addition of water to the C=C bond | 49
C1=CCC(C2CCC(C3CC3)C2)CC1 -> C=CC1CCC(C2CC2)C1 + 1,3-butadiene, C=CC=C: reverse of the Diels-Alder reaction with 1,3-butadiene | 163
C=CC1CCC(C(C)C)C1 -> C=CC1CCC(C2CC2)C1 + hydrogen, [H][H]: reverse of the opening of the three-membered ring with hydrogen | 157
N#CCC1CCC(CCO)C1 -> C=CC1CCC(CC#N)C1 + water, O: reverse of the addition of water to the C=C bond | 33
CC(O)C1CCC(CC#N)C1 -> C=CC1CCC(CC#N)C1 + water, O: reverse of the addition of water to the C=C bond | 50
CC(Cl)C1CCC(CC#N)C1 -> C=CC1CCC(CC#N)C1 + hydrogen chloride, Cl: reverse of the addition of hydrogen chloride to the C=C bond | 76
C=CC1CCC(CC(N)=O)C1 -> C=CC1CCC(CC#N)C1 + water, O: reverse of the addition of water to the C≡N bond | 68
CC(=O)NC1CCC(CCCl)C1 -> C=CC1CCC(NC(C)=O)C1 + hydrogen chloride, Cl: reverse of the addition of hydrogen chloride to the C=C bond | 61
CC(=O)NC1CCC(C2CC=CCC2)C1 -> C=CC1CCC(NC(C)=O)C1 + 1,3-butadiene, C=CC=C: reverse of the Diels-Alder reaction with 1,3-butadiene | 165
CC(=O)NC1CCC(C(Br)CBr)C1 -> C=CC1CCC(NC(C)=O)C1 + bromine, BrBr: reverse of the addition of bromine to the C=C bond | 129
CC(=O)NC1CCC(C(C)O)C1 -> C=CC1CCC(NC(C)=O)C1 + water, O: reverse of the addition of water to the C=C bond | 53
CC(Br)C1CCC(S)C1 -> C=CC1CCC(S)C1 + hydrogen bromide, Br: reverse of the addition of hydrogen bromide to the C=C bond | 85
SC1CCC(CCBr)C1 -> C=CC1CCC(S)C1 + hydrogen bromide, Br: reverse of the addition of hydrogen bromide to the C=C bond | 72
ethylene, C=C + CC1CCC(S)C1 -> C=CC1CCC(S)C1 + methane, C: reverse of the exchange of groups with methane | -21
CCC1CCC(S)C1 -> C=CC1CCC(S)C1 + hydrogen, [H][H]: reverse of the hydrogenation of the C=C bond | 125
CSC1CCC(C(Br)CBr)C1 -> C=CC1CCC(SC)C1 + bromine, BrBr: reverse of the addition of bromine to the C=C bond | 127
CSC1CCC(CCO)C1 -> C=CC1CCC(SC)C1 + water, O: reverse of the addition of water to the C=C bond | 33
CCC1CCC(SC)C1 -> C=CC1CCC(SC)C1 + hydrogen, [H][H]: reverse of the hydrogenation of the C=C bond | 125
CSC1CCC(C(C)Cl)C1 -> C=CC1CCC(SC)C1 + hydrogen chloride, Cl: reverse of the addition of hydrogen chloride to the C=C bond | 76
C=CC1CC(Cl)C(c2cccs2)C1 + hydrogen chloride, Cl -> C=CC1CCC(c2cccs2)C1 + chlorine, ClCl: reverse of the chlorination of a saturated carbon | 131
BrCC(Br)C1CCC(c2cccs2)C1 -> C=CC1CCC(c2cccs2)C1 + bromine, BrBr: reverse of the addition of bromine to the C=C bond | 126
CC(Br)C1CCC(c2cccs2)C1 -> C=CC1CCC(c2cccs2)C1 + hydrogen bromide, Br: reverse of the addition of hydrogen bromide to the C=C bond | 83
C1=CCC(C2CCC(c3cccs3)C2)CC1 -> C=CC1CCC(c2cccs2)C1 + 1,3-butadiene, C=CC=C: reverse of the Diels-Alder reaction with 1,3-butadiene | 165
ethylcyclopentane, CCC1CCCC1 -> vinylcyclopentane, C=CC1CCCC1 + hydrogen, [H][H]: reverse of the hydrogenation of the C=C bond | 124
C1=CCC(C2CCCC2)CC1 -> vinylcyclopentane, C=CC1CCCC1 + 1,3-butadiene, C=CC=C: reverse of the Diels-Alder reaction with 1,3-butadiene | 164
C=CC1CCCC1Cl + hydrogen chloride, Cl -> vinylcyclopentane, C=CC1CCCC1 + chlorine, ClCl: reverse of the chlorination of a saturated carbon | 133
CC(O)C1CCCC1 -> vinylcyclopentane, C=CC1CCCC1 + water, O: reverse of the addition of water to the C=C bond | 50
C=CCC1CCC(CF)C1Cl + hydrogen chloride, Cl -> C=CCC1CCC(CF)C1 + chlorine, ClCl: reverse of the chlorination of a saturated carbon | 136
ethylene, C=C + CCC1CCC(CF)C1 -> C=CCC1CCC(CF)C1 + methane, C: reverse of the exchange of groups with methane | -22
FCC1CCC(CCCBr)C1 -> C=CCC1CCC(CF)C1 + hydrogen bromide, Br: reverse of the addition of hydrogen bromide to the C=C bond | 71
CC(Br)CC1CCC(CF)C1 -> C=CCC1CCC(CF)C1 + hydrogen bromide, Br: reverse of the addition of hydrogen bromide to the C=C bond | 83
propene, C=CC + methylcyclopentane, CC1CCCC1 -> allylcyclopentane, C=CCC1CCCC1 + methane, C: reverse of the exchange of groups with methane | -10
ClCCCC1CCCC1 -> allylcyclopentane, C=CCC1CCCC1 + hydrogen chloride, Cl: reverse of the addition of hydrogen chloride to the C=C bond | 61
CC(Cl)CC1CCCC1 -> allylcyclopentane, C=CCC1CCCC1 + hydrogen chloride, Cl: reverse of the addition of hydrogen chloride to the C=C bond | 76
C1=CCC(CC2CCCC2)CC1 -> allylcyclopentane, C=CCC1CCCC1 + 1,3-butadiene, C=CC=C: reverse of the Diels-Alder reaction with 1,3-butadiene | 165
C#CC1CCC(C(=O)OC)C1 + ethane, CC -> CC#CC1CCC(C(=O)OC)C1 + methane, C: reverse of the exchange of groups with methane | -28
CC#CC1CC(Cl)C(C(=O)OC)C1 + hydrogen chloride, Cl -> CC#CC1CCC(C(=O)OC)C1 + chlorine, ClCl: reverse of the chlorination of a saturated carbon | 129
CC=CC1CCC(C(=O)OC)C1 -> CC#CC1CCC(C(=O)OC)C1 + hydrogen, [H][H]: reverse of the hydrogenation of the C#C bond to C=C | 163
propyne, C#CC + COC(=O)C1CCC(C)C1 -> CC#CC1CCC(C(=O)OC)C1 + methane, C: reverse of the exchange of groups with methane | -24
CC#CC1CCC(c2ccc(OC)cc2[N+](=O)[O-])C1 + water, O -> CC#CC1CCC(c2ccc(OC)cc2)C1 + nitric acid, O[N+](=O)[O-]: reverse of the nitration of the aromatic ring with nitric acid | 119
C#CC1CCC(c2ccc(OC)cc2)C1 + ethane, CC -> CC#CC1CCC(c2ccc(OC)cc2)C1 + methane, C: reverse of the exchange of groups with methane | -28
CC#CC1CCC(c2ccc(OCCl)cc2)C1 + hydrogen chloride, Cl -> CC#CC1CCC(c2ccc(OC)cc2)C1 + chlorine, ClCl: reverse of the chlorination of a saturated carbon | 128
CC=CC1CCC(c2ccc(OC)cc2)C1 -> CC#CC1CCC(c2ccc(OC)cc2)C1 + hydrogen, [H][H]: reverse of the hydrogenation of the C#C bond to C=C | 161
ClCC#CC1CCCC1 + hydrogen chloride, Cl -> propynylcyclopentane, CC#CC1CCCC1 + chlorine, ClCl: reverse of the chlorination of a saturated carbon | 103
CC#CC1CCCC1Cl + hydrogen chloride, Cl -> propynylcyclopentane, CC#CC1CCCC1 + chlorine, ClCl: reverse of the chlorination of a saturated carbon | 133
CC=CC1CCCC1 -> propynylcyclopentane, CC#CC1CCCC1 + hydrogen, [H][H]: reverse of the hydrogenation of the C#C bond to C=C | 162
ethynylcyclopentane, C#CC1CCCC1 + ethane, CC -> propynylcyclopentane, CC#CC1CCCC1 + methane, C: reverse of the exchange of groups with methane | -28